Computed reaction energies (isolated molecules, 298.15 K, ±3 kJ/mol)

reaction	type	reaction enthalpy (kJ/mol)	ΔG (kJ/mol)
C#Cc1cccc(NC(=O)CF)c1 + C -> C#Cc1cccc(NC(C)=O)c1 + CF	exchange of groups with methane	19	11
CC(=O)OC(F)COc1ccccc1 + O -> CC(=O)O + OC(F)COc1ccccc1	hydrolysis of the C(=O)-O bond	-5	-12
CON1CC(NC(C)=O)CC1=O + ClCl -> CC(=O)NC1CC(=O)N(OCCl)C1 + Cl	chlorination of a saturated carbon	-133	-128
FC(F)(F)c1ccnc(Br)c1 + ClCl -> FC(F)(F)c1cc(Cl)nc(Br)c1 + Cl	chlorination of the aromatic ring	-121	-119
CS(=O)(=O)CNCCc1ccccc1 + ClCl -> CS(=O)(=O)CNC(Cl)Cc1ccccc1 + Cl	chlorination of a saturated carbon	-149	-147
NN=Cc1ccc(N)cc1 + ClCl -> NN=Cc1ccc(N)cc1Cl + Cl	chlorination of the aromatic ring	-122	-120
CCc1ccccc1C(C)=O + [H][H] -> CCc1ccccc1C(C)O	hydrogenation of the C=O bond	-55	-19